Bond lengths and angles (calculated, isolated molecules, atoms numbered as in the SMILES, hydrogens last)

O=C1NC(=O)[C@@H](C(F)(F)F)[C@@H]1Cc1ccccc1

bond: length (Å)
- O1=C2: 1.204
- C2-N3: 1.382
- N3-C4: 1.382
- C4=O5: 1.200
- C4-C6: 1.528
- C6-C7: 1.509
- C7-F8: 1.339
- C7-F9: 1.327
- C7-F10: 1.343
- C6-C11: 1.533
- C11-C12: 1.534
- C12-C13: 1.505
- C13:C14: 1.396
- C14:C15: 1.391
- C15:C16: 1.390
- C16:C17: 1.391
- C17:C18: 1.390
- C11-C2: 1.522
- C18:C13: 1.397

angle: value (degrees)
- O1-C2-N3: 125.2
- O1-C2-C11: 127.0
- N3-C2-C11: 107.8
- C2-N3-C4: 114.9
- N3-C4-O5: 125.7
- N3-C4-C6: 106.5
- O5-C4-C6: 127.8
- C4-C6-C7: 112.2
- C4-C6-C11: 105.5
- C7-C6-C11: 113.1
- C6-C7-F8: 111.5
- C6-C7-F9: 112.5
- C6-C7-F10: 110.0
- F8-C7-F9: 108.0

O=C1NC(=O)[C@@H](C(F)(F)F)[C@@H]1OC(F)(F)F

bond: length (Å)
- O1=C2: 1.197
- C2-N3: 1.383
- N3-C4: 1.383
- C4=O5: 1.198
- C4-C6: 1.530
- C6-C7: 1.512
- C7-F8: 1.339
- C7-F9: 1.324
- C7-F10: 1.335
- C6-C11: 1.526
- C11-O12: 1.416
- O12-C13: 1.353
- C13-F14: 1.334
- C13-F15: 1.315
- C13-F16: 1.328
- C11-C2: 1.534

angle: value (degrees)
- O1-C2-N3: 126.5
- O1-C2-C11: 127.0
- N3-C2-C11: 106.5
- C2-N3-C4: 115.2
- N3-C4-O5: 125.8
- N3-C4-C6: 106.7
- O5-C4-C6: 127.5
- C4-C6-C7: 112.4
- C4-C6-C11: 104.9
- C7-C6-C11: 113.4
- C6-C7-F8: 110.7
- C6-C7-F9: 112.2
- C6-C7-F10: 110.2
- F8-C7-F9: 108.2

O=C1NC(=O)[C@H](C(F)(F)F)[C@@H]1OC(F)(F)F

bond: length (Å)
- O1=C2: 1.196
- C2-N3: 1.384
- N3-C4: 1.383
- C4=O5: 1.198
- C4-C6: 1.534
- C6-C7: 1.522
- C7-F8: 1.330
- C7-F9: 1.337
- C7-F10: 1.330
- C6-C11: 1.536
- C11-O12: 1.410
- O12-C13: 1.349
- C13-F14: 1.312
- C13-F15: 1.333
- C13-F16: 1.337
- C11-C2: 1.531

angle: value (degrees)
- O1-C2-N3: 126.9
- O1-C2-C11: 127.3
- N3-C2-C11: 105.7
- C2-N3-C4: 114.9
- N3-C4-O5: 125.9
- N3-C4-C6: 107.0
- O5-C4-C6: 127.1
- C4-C6-C7: 109.3
- C4-C6-C11: 102.9
- C7-C6-C11: 113.4
- C6-C7-F8: 111.4
- C6-C7-F9: 111.0
- C6-C7-F10: 110.7
- F8-C7-F9: 108.2

O=C1NC(=O)[C@@H](C(F)(F)F)[C@@H]1Oc1ccccc1

bond: length (Å)
- O1=C2: 1.201
- C2-N3: 1.383
- N3-C4: 1.384
- C4=O5: 1.199
- C4-C6: 1.527
- C6-C7: 1.510
- C7-F8: 1.340
- C7-F9: 1.326
- C7-F10: 1.337
- C6-C11: 1.529
- C11-O12: 1.401
- O12-C13: 1.379
- C13:C14: 1.391
- C14:C15: 1.387
- C15:C16: 1.392
- C16:C17: 1.388
- C17:C18: 1.393
- C11-C2: 1.535
- C18:C13: 1.388

angle: value (degrees)
- O1-C2-N3: 125.7
- O1-C2-C11: 127.3
- N3-C2-C11: 107.0
- C2-N3-C4: 115.1
- N3-C4-O5: 125.6
- N3-C4-C6: 106.5
- O5-C4-C6: 127.8
- C4-C6-C7: 112.5
- C4-C6-C11: 105.5
- C7-C6-C11: 113.2
- C6-C7-F8: 111.0
- C6-C7-F9: 112.2
- C6-C7-F10: 110.3
- F8-C7-F9: 108.0

O=C1NC(=O)[C@@H](C(F)(F)F)[C@H]1c1ccc(F)cc1

bond: length (Å)
- O1=C2: 1.201
- C2-N3: 1.386
- N3-C4: 1.380
- C4=O5: 1.200
- C4-C6: 1.533
- C6-C7: 1.519
- C7-F8: 1.340
- C7-F9: 1.332
- C7-F10: 1.330
- C6-C11: 1.548
- C11-C12: 1.505
- C12:C13: 1.393
- C13:C14: 1.389
- C14:C15: 1.382
- C15-F16: 1.341
- C15:C17: 1.382
- C17:C18: 1.388
- C11-C2: 1.527
- C18:C12: 1.394

angle: value (degrees)
- O1-C2-N3: 125.1
- O1-C2-C11: 128.0
- N3-C2-C11: 106.8
- C2-N3-C4: 114.9
- N3-C4-O5: 125.9
- N3-C4-C6: 106.7
- O5-C4-C6: 127.4
- C4-C6-C7: 108.9
- C4-C6-C11: 103.8
- C7-C6-C11: 114.9
- C6-C7-F8: 111.2
- C6-C7-F9: 111.6
- C6-C7-F10: 111.1
- F8-C7-F9: 107.8

O=C1NC(=O)[C@@H](c2ccc(F)cc2)[C@@H]1C(F)(F)F

bond: length (Å)
- O1=C2: 1.200
- C2-N3: 1.380
- N3-C4: 1.385
- C4=O5: 1.201
- C4-C6: 1.526
- C6-C7: 1.506
- C7:C8: 1.394
- C8:C9: 1.389
- C9:C10: 1.383
- C10-F11: 1.341
- C10:C12: 1.382
- C12:C13: 1.390
- C6-C14: 1.541
- C14-C15: 1.511
- C15-F16: 1.326
- C15-F17: 1.340
- C15-F18: 1.340
- C14-C2: 1.529
- C13:C7: 1.393

angle: value (degrees)
- O1-C2-N3: 125.8
- O1-C2-C14: 127.5
- N3-C2-C14: 106.7
- C2-N3-C4: 115.3
- N3-C4-O5: 125.0
- N3-C4-C6: 107.7
- O5-C4-C6: 127.3
- C4-C6-C7: 113.3
- C4-C6-C14: 104.2
- C7-C6-C14: 114.4
- C6-C7-C8: 121.0
- C6-C7-C13: 119.9
- C8-C7-C13: 119.1
- C7-C8-C9: 120.8